Vibrations, computed (isolated molecules, harmonic):

C#CCC[P@@H]c1ccc(C#N)cc1, C11H10NP

Vibrational wavenumbers, cm⁻¹: 27, 39, 58, 104, 126, 144, 202, 244, 266, 305, 336, 361, 401, 452, 533, 548, 558, 576, 641, 647, 652, 656, 690, 736, 792, 844, 855, 862, 898, 937, 978, 991, 993, 1040, 1046, 1122, 1128, 1182, 1202, 1224, 1230, 1296, 1314, 1336, 1363, 1425, 1454, 1483, 1530, 1593, 1645, 2174, 2281, 2424, 3042, 3046, 3083, 3098, 3175, 3191, 3208, 3209, 3462
Zero-point energy: 457 kJ/mol
Entropy at 298.15 K (vibrations below 60 cm^-1 counted as 60): 473.1 J/(mol K)
Rotational constants (GHz): 1.337, 0.387, 0.339

CC(=O)[C@@H]1CC[C@@H]2CCCCC[C@@H]2NC1, C13H23NO

Vibrational wavenumbers, cm⁻¹: 46, 58, 81, 131, 138, 159, 208, 236, 244, 264, 280, 300, 314, 350, 380, 381, 429, 462, 499, 514, 549, 595, 622, 629, 723, 740, 799, 814, 839, 856, 875, 888, 936, 950, 960, 969, 980, 992, 1022, 1025, 1051, 1063, 1085, 1094, 1109, 1133, 1144, 1154, 1177, 1192, 1198, 1225, 1233, 1246, 1258, 1290, 1294, 1308, 1327, 1334, 1345, 1349, 1370, 1376, 1379, 1385, 1393, 1395, 1398, 1402, 1407, 1415, 1432, 1472, 1485, 1486, 1487, 1489, 1492, 1493, 1500, 1503, 1509, 1516, 1762, 3004, 3009, 3013, 3015, 3020, 3022, 3023, 3030, 3032, 3039, 3041, 3045, 3058, 3061, 3064, 3065, 3070, 3072, 3087, 3090, 3110, 3161, 3547
Zero-point energy: 916 kJ/mol
Entropy at 298.15 K (vibrations below 60 cm^-1 counted as 60): 495.6 J/(mol K)
Rotational constants (GHz): 1.283, 0.335, 0.316

CC(=O)[C@@H]1CC[C@H]2CCCCC[C@@H]2NC1, C13H23NO

Vibrational wavenumbers, cm⁻¹: 28, 51, 79, 108, 120, 136, 197, 220, 229, 249, 274, 312, 320, 341, 389, 394, 431, 439, 500, 520, 524, 585, 608, 618, 716, 790, 809, 819, 824, 856, 865, 886, 924, 940, 949, 963, 972, 997, 1028, 1039, 1056, 1062, 1088, 1106, 1118, 1134, 1148, 1153, 1168, 1184, 1198, 1224, 1240, 1245, 1260, 1279, 1295, 1314, 1321, 1326, 1341, 1347, 1370, 1374, 1381, 1386, 1390, 1392, 1395, 1403, 1408, 1409, 1417, 1473, 1482, 1486, 1488, 1490, 1492, 1494, 1497, 1500, 1506, 1514, 1766, 2973, 3000, 3007, 3012, 3014, 3018, 3020, 3024, 3028, 3031, 3035, 3043, 3056, 3060, 3063, 3067, 3073, 3077, 3086, 3088, 3112, 3163, 3540
Zero-point energy: 914 kJ/mol
Entropy at 298.15 K (vibrations below 60 cm^-1 counted as 60): 502.2 J/(mol K)
Rotational constants (GHz): 1.445, 0.305, 0.272

CC(=O)[C@@H]1CC[C@H]2CCCCC[C@H]2NC1, C13H23NO

Vibrational wavenumbers, cm⁻¹: 38, 53, 80, 120, 142, 159, 191, 225, 231, 263, 272, 299, 318, 334, 354, 392, 428, 460, 491, 510, 529, 586, 601, 616, 675, 754, 804, 830, 839, 862, 872, 897, 906, 943, 962, 970, 984, 1007, 1018, 1045, 1064, 1072, 1087, 1099, 1116, 1127, 1146, 1154, 1182, 1187, 1203, 1224, 1239, 1242, 1259, 1292, 1305, 1314, 1327, 1334, 1350, 1357, 1362, 1377, 1377, 1379, 1387, 1392, 1397, 1403, 1411, 1412, 1425, 1472, 1484, 1486, 1489, 1491, 1494, 1496, 1500, 1506, 1508, 1512, 1770, 2997, 3002, 3008, 3011, 3013, 3015, 3016, 3018, 3022, 3024, 3030, 3038, 3056, 3060, 3063, 3069, 3072, 3074, 3078, 3083, 3108, 3160, 3520
Zero-point energy: 914 kJ/mol
Entropy at 298.15 K (vibrations below 60 cm^-1 counted as 60): 499.5 J/(mol K)
Rotational constants (GHz): 1.471, 0.299, 0.271

C=C[C@@H]1CCC(=O)[C@@H](CO)C1, C9H14O2

Vibrational wavenumbers, cm⁻¹: 65, 99, 128, 140, 181, 212, 282, 320, 347, 369, 405, 480, 490, 538, 569, 658, 679, 743, 759, 824, 869, 902, 924, 939, 951, 989, 999, 1027, 1058, 1069, 1107, 1117, 1132, 1149, 1176, 1217, 1242, 1257, 1296, 1319, 1331, 1352, 1353, 1379, 1388, 1396, 1410, 1435, 1456, 1477, 1497, 1506, 1514, 1690, 1756, 3013, 3022, 3035, 3037, 3041, 3048, 3086, 3091, 3093, 3123, 3129, 3152, 3238, 3800
Zero-point energy: 573 kJ/mol
Entropy at 298.15 K (vibrations below 60 cm^-1 counted as 60): 421.3 J/(mol K)
Rotational constants (GHz): 1.687, 0.868, 0.699

C=C[C@@H]1CCC(=O)[C@H](CO)C1, C9H14O2

Vibrational wavenumbers, cm⁻¹: 67, 72, 95, 157, 175, 204, 267, 285, 336, 347, 381, 460, 490, 522, 544, 589, 683, 705, 740, 822, 882, 915, 939, 959, 978, 1007, 1020, 1062, 1077, 1086, 1104, 1123, 1133, 1166, 1192, 1231, 1249, 1268, 1286, 1307, 1318, 1325, 1356, 1374, 1388, 1394, 1408, 1439, 1466, 1476, 1492, 1504, 1510, 1693, 1756, 3007, 3011, 3015, 3025, 3028, 3035, 3078, 3091, 3095, 3119, 3132, 3145, 3237, 3798
Zero-point energy: 572 kJ/mol
Entropy at 298.15 K (vibrations below 60 cm^-1 counted as 60): 430.2 J/(mol K)
Rotational constants (GHz): 2.111, 0.655, 0.532